## Calculated electron affinities of radicals (gas phase, 298.15 K, ±0.02 eV)

radical: anion; electron affinity (eV)
CCn1ccc([S])n1: CCn1ccc([S-])n1; 2.078
CCn1cccc1[NH]: CCn1cccc1[NH-]; 0.971
CCn1nc(COc2cnc([N+](=O)[O-])nn2)nc1C([NH])=O: CCn1nc(COc2cnc([N+](=O)[O-])nn2)nc1C([NH-])=O; 3.746
CCn1nc([Si](C)(C)C)nc1CCC[O]: CCn1nc([Si](C)(C)C)nc1CCC[O-]; 2.473